## Bonds broken and formed, computed (isolated molecules, 298.15 K, bond dissociation enthalpies in kJ/mol, machine-learned potential, ±2 kJ/mol)

CCC(C)(C)CCO + hydrogen chloride (Cl) → CC(C)(Cl)CCO + ethane (CC)
Broken: C-C in CCC(C)(C)CCO 353.0, Cl-H in hydrogen chloride (Cl) 431.1
Formed: C-Cl in CC(C)(Cl)CCO 355.7, C-H in ethane (CC) 422.8
ΔH = 784.1 - 778.5 = 5.6 kJ/mol